## Bond dissociation enthalpies of CC(=O)Oc1cccc(CCC#N)c1, computed (isolated molecules, 298.15 K, machine-learned potential, ±0.6 kcal/mol)

bond: radicals formed; bond dissociation enthalpy (kcal/mol)
C-C: [CH3] (methyl radical) + N#CCCc1cccc(O[C]=O)c1; 93.5
C-O: C[C]=O (acetyl radical) + N#CCCc1cccc([O])c1; 76.5
C-O: CC([O])=O + N#CCCc1c[c]ccc1; 100.2
C-C: CC(=O)Oc1c[c]ccc1 + [CH2]CC#N; 104.3
C-C: [CH2]c1cccc(OC(C)=O)c1 + [CH2]C#N; 71.4
C-C: [CH2]Cc1cccc(OC(C)=O)c1 + [C]#N; 121.3
C-H: [CH2]C(=O)Oc1cccc(CCC#N)c1 + [H] (hydrogen atom); 98.4
C-H: CC(=O)Oc1[c]ccc(CCC#N)c1 + [H] (hydrogen atom); 115.0
C-H: CC(=O)Oc1c[c]cc(CCC#N)c1 + [H] (hydrogen atom); 113.0
C-H: CC(=O)Oc1cc[c]c(CCC#N)c1 + [H] (hydrogen atom); 113.3
C-H: CC(=O)Oc1cccc([CH]CC#N)c1 + [H] (hydrogen atom); 90.1
C-H: CC(=O)Oc1cccc(C[CH]C#N)c1 + [H] (hydrogen atom); 93.7
C-H: CC(=O)Oc1[c]c(CCC#N)ccc1 + [H] (hydrogen atom); 113.0